## Enthalpies of homolysis (calculated, gas phase, 298.15 K, some bonds left out, ±2 kJ/mol)

### NNc1cc([N+](=O)[O-])nc(C(=O)Nc2ccccc2)n1

bond: radicals formed | enthalpy of homolysis (kJ/mol)
N-N: [NH2] + [NH]c1cc([N+](=O)[O-])nc(C(=O)Nc2ccccc2)n1 | 285.6
C-N: [NH]N + O=C(Nc1ccccc1)c1n[c]cc([N+](=O)[O-])n1 | 385.5
C-C: NNc1cc([N+](=O)[O-])n[c]n1 + O=[C]Nc1ccccc1 | 416.8
C-N: NNc1cc([N+](=O)[O-])nc([C]=O)n1 + [NH]c1ccccc1 | 376.7
C-N: [NH]C(=O)c1nc(NN)cc([N+](=O)[O-])n1 + [c]1ccccc1 | 483.7
N-H: [NH]Nc1cc([N+](=O)[O-])nc(C(=O)Nc2ccccc2)n1 + [H] | 348.8
N-H: N[N]c1cc([N+](=O)[O-])nc(C(=O)Nc2ccccc2)n1 + [H] | 338.5
C-H: NNc1[c]c([N+](=O)[O-])nc(C(=O)Nc2ccccc2)n1 + [H] | 489.4
N-H: NNc1cc([N+](=O)[O-])nc(C(=O)[N]c2ccccc2)n1 + [H] | 425.4
C-H: NNc1cc([N+](=O)[O-])nc(C(=O)Nc2[c]cccc2)n1 + [H] | 475.1
C-H: NNc1cc([N+](=O)[O-])nc(C(=O)Nc2c[c]ccc2)n1 + [H] | 472.0
C-H: NNc1cc([N+](=O)[O-])nc(C(=O)Nc2cc[c]cc2)n1 + [H] | 474.6

### CCC(=O)NCOC

C-C: [CH3] + [CH2]C(=O)NCOC | 361.8
C-C: [CH2]C + COCN[C]=O | 365.2
C-N: CC[C]=O + COC[NH] | 404.9
C-N: CCC([NH])=O + [CH2]OC | 400.7
C-O: [CH2]NC(=O)CC + C[O] | 346.8
C-O: CCC(=O)NC[O] + [CH3] | 353.5
C-H: [CH2]CC(=O)NCOC + [H] | 426.1
C-H: C[CH]C(=O)NCOC + [H] | 391.1
N-H: CCC(=O)[N]COC + [H] | 453.4
C-H: CCC(=O)N[CH]OC + [H] | 396.9
C-H: [CH2]OCNC(=O)CC + [H] | 404.8

### CCC1CCSC2(Br)CCCN(C)C2(CO)C1

C-C: [CH3] + [CH2]C1CCSC2(Br)CCCN(C)C2(CO)C1 | 368.3
C-C: [CH2]C + CN1CCCC2(Br)SCC[CH]CC12CO | 350.7
C-Br: CCC1CCS[C]2CCCN(C)C2(CO)C1 + [Br] | 239.3
C-N: CCC1CCSC2(Br)CCC[N]C2(CO)C1 + [CH3] | 310.0
C-O: [CH2]C12CC(CC)CCSC1(Br)CCCN2C + [OH] | 381.2
C-H: [CH2]CC1CCSC2(Br)CCCN(C)C2(CO)C1 + [H] | 420.6
C-H: C[CH]C1CCSC2(Br)CCCN(C)C2(CO)C1 + [H] | 409.7
C-H: CC[C]1CCSC2(Br)CCCN(C)C2(CO)C1 + [H] | 400.5
C-H: CCC1[CH]CSC2(Br)CCCN(C)C2(CO)C1 + [H] | 402.5
C-H: CCC1C[CH]SC2(Br)CCCN(C)C2(CO)C1 + [H] | 378.7
C-H: CCC1CCSC2(Br)[CH]CCN(C)C2(CO)C1 + [H] | 409.4
C-H: CCC1CCSC2(Br)C[CH]CN(C)C2(CO)C1 + [H] | 419.7
C-H: CCC1CCSC2(Br)CC[CH]N(C)C2(CO)C1 + [H] | 378.8
C-H: [CH2]N1CCCC2(Br)SCCC(CC)CC12CO + [H] | 380.6
C-H: CCC1CCSC2(Br)CCCN(C)C2([CH]O)C1 + [H] | 389.5
O-H: CCC1CCSC2(Br)CCCN(C)C2(C[O])C1 + [H] | 419.6
C-H: CCC1[CH]C2(CO)N(C)CCCC2(Br)SCC1 + [H] | 401.9

### CC(C)(C)c1cc(NC(=O)O)ccc1NN

C-C: [CH3] + C[C](C)c1cc(NC(=O)O)ccc1NN | 313.3
C-C: C[C](C)C + NNc1[c]cc(NC(=O)O)cc1 | 396.8
C-N: CC(C)(C)c1c[c]ccc1NN + [NH]C(=O)O | 467.8
C-N: CC(C)(C)c1cc([NH])ccc1NN + O=[C]O | 356.8
C-O: CC(C)(C)c1cc(N[C]=O)ccc1NN + [OH] | 454.8
C-N: CC(C)(C)c1[c]ccc(NC(=O)O)c1 + [NH]N | 326.2
N-N: CC(C)(C)c1cc(NC(=O)O)ccc1[NH] + [NH2] | 201.4
C-H: [CH2]C(C)(C)c1cc(NC(=O)O)ccc1NN + [H] | 417.4
C-H: CC(C)(C)c1[c]c(NC(=O)O)ccc1NN + [H] | 462.6
N-H: CC(C)(C)c1cc([N]C(=O)O)ccc1NN + [H] | 383.0
C-H: CC(C)(C)c1cc(NC(=O)O)[c]cc1NN + [H] | 474.2
C-H: CC(C)(C)c1cc(NC(=O)O)c[c]c1NN + [H] | 466.0
N-H: CC(C)(C)c1cc(NC(=O)O)ccc1[N]N + [H] | 302.5
N-H: CC(C)(C)c1cc(NC(=O)O)ccc1N[NH] + [H] | 332.3

### O=C(C=CCO)C(F)F

C-C: O=[C]C(F)F + [CH]=CCO | 418.9
C-C: [CH]=CC(=O)C(F)F + [CH2]O | 414.4
C-O: [CH2]C=CC(=O)C(F)F + [OH] | 316.6
C-C: O=[C]C=CCO + F[CH]F | 343.3
C-F: O=C([CH]F)C=CCO + [F] | 451.2
C-H: O=C([C]=CCO)C(F)F + [H] | 467.1
C-H: O=C(C=[C]CO)C(F)F + [H] | 450.9
C-H: O=C(C=C[CH]O)C(F)F + [H] | 281.0
O-H: [O]CC=CC(=O)C(F)F + [H] | 442.9
C-H: O=C(C=CCO)[C](F)F + [H] | 391.9

### C#CC(=O)C1CC1

C-C: [C]#C + O=[C]C1CC1 | 482.6
C-C: C#C[C]=O + [CH]1CC1 | 399.0
C-H: [C]#CC(=O)C1CC1 + [H] | 552.5
C-H: C#CC(=O)[C]1CC1 + [H] | 440.4
C-H: C#CC(=O)C1[CH]C1 + [H] | 458.5

### CN(C)C1Cc2sccc2CN1

C-N: [CH3] + C[N]C1Cc2sccc2CN1 | 331.9
C-N: C[N]C + [CH]1Cc2sccc2CN1 | 316.2
C-H: [CH2]N(C)C1Cc2sccc2CN1 + [H] | 387.1
C-H: CN(C)[C]1Cc2sccc2CN1 + [H] | 384.2
C-H: CN(C)C1[CH]c2sccc2CN1 + [H] | 358.2
C-H: CN(C)C1Cc2s[c]cc2CN1 + [H] | 490.9
C-H: CN(C)C1Cc2sc[c]c2CN1 + [H] | 481.1
C-H: CN(C)C1Cc2sccc2[CH]N1 + [H] | 338.1
N-H: CN(C)C1Cc2sccc2C[N]1 + [H] | 399.4

### NCc1nc(-c2ccccc2)co1

C-N: [NH2] + [CH2]c1nc(-c2ccccc2)co1 | 306.9
C-C: [CH2]N + [c]1nc(-c2ccccc2)co1 | 440.5
C-C: NCc1n[c]co1 + [c]1ccccc1 | 526.9
N-H: [NH]Cc1nc(-c2ccccc2)co1 + [H] | 422.4
C-H: N[CH]c1nc(-c2ccccc2)co1 + [H] | 331.0
C-H: NCc1nc(-c2[c]cccc2)co1 + [H] | 469.8
C-H: NCc1nc(-c2c[c]ccc2)co1 + [H] | 471.3
C-H: NCc1nc(-c2cc[c]cc2)co1 + [H] | 472.8
C-H: NCc1nc(-c2ccccc2)[c]o1 + [H] | 504.5